Relaxed molecules: calculated positions (Å); atoms in no particular order

atom x y z
H1 1.335 0.003 2.140
H2 -1.030 -2.243 -1.316
C3 -1.087 0.901 1.652
H4 1.820 -0.252 0.463
C5 0.262 -0.564 -1.509
C6 0.037 -2.025 -1.275
O7 1.006 -0.134 -2.365
H8 -0.923 0.581 2.679
H9 -1.566 0.256 -0.769
C10 1.175 0.337 1.116
C11 -0.495 0.423 -0.615
H12 1.473 1.387 1.038
O13 -0.184 1.738 -1.000
N14 -0.225 0.128 0.769
H15 -2.130 0.716 1.396
H16 0.485 1.656 -1.694
H17 0.370 -2.285 -0.273
H18 0.570 -2.604 -2.022
H19 -0.896 1.978 1.585

Bonds of each atom but hydrogen, with their lengths:
C3: H8 1.088, N14 1.456, H15 1.090, H19 1.096
C5: C6 1.497, O7 1.213, C11 1.532
C6: H2 1.090, C5 1.497, H17 1.087, H18 1.085
O7: C5 1.213
C10: H1 1.089, H4 1.091, H12 1.094, N14 1.457
C11: C5 1.532, H9 1.095, O13 1.405, N14 1.441
O13: C11 1.405, H16 0.967
N14: C3 1.456, C10 1.457, C11 1.441

Double bond: C5=O7

SMILES: CC(=O)[C@H](O)N(C)C

Atoms in the order of the SMILES: C6, C5, O7, C11, O13, N14, C3, C10

---

atom x y z
H1 -0.556 -0.675 3.610
H2 0.583 -1.031 -4.514
C3 1.329 -1.288 -1.232
C4 -0.057 0.296 -2.505
C5 -0.529 1.386 3.013
H6 0.321 -0.688 1.530
C7 -0.637 1.020 -1.507
H8 -2.150 0.361 1.989
H9 0.507 -2.547 -3.613
O10 -1.193 1.614 0.649
H11 2.283 -1.742 -1.501
N12 0.706 -0.810 -2.448
O13 0.948 -0.419 2.215
C14 -1.649 1.328 1.981
H15 0.194 2.142 2.703
H16 -1.019 1.993 -1.769
H17 1.515 -0.449 -0.565
H18 -0.969 1.727 3.954
O19 -0.966 -0.588 0.224
C20 -0.915 0.573 -0.160
H21 0.714 -2.015 -0.706
H22 2.053 -1.701 -3.778
H23 0.876 0.215 4.122
C24 0.978 -1.563 -3.653
C25 0.182 0.071 3.295
H26 -0.174 0.677 -3.514
H27 -2.379 2.110 2.178

Bonds of each atom but hydrogen, with their lengths:
C3: H11 1.090, N12 1.448, H17 1.088, H21 1.088
C4: C7 1.363, N12 1.345, H26 1.085
C5: C14 1.524, H15 1.091, H18 1.093, C25 1.521
C7: C4 1.363, H16 1.078, C20 1.446
O10: C14 1.437, C20 1.347
N12: C3 1.448, C4 1.345, C24 1.447
O13: H6 0.967, C25 1.412
C14: C5 1.524, H8 1.089, O10 1.437, H27 1.088
O19: C20 1.224
C20: C7 1.446, O10 1.347, O19 1.224
C24: H2 1.086, H9 1.092, N12 1.447, H22 1.091
C25: H1 1.096, C5 1.521, O13 1.412, H23 1.089

Double bonds: C4=C7, O19=C20

SMILES: CN(C)/C=C\C(=O)OCCCO

Atoms in the order of the SMILES: C3, N12, C24, C4, C7, C20, O19, O10, C14, C5, C25, O13